Computed geometry and vibrations of CC(C)(CC(N)=O)S(C)(=O)=O, C6H13NO3S (gas phase, Å, at the energy minimum)

24
C6H13NO3S
C -0.8018 0.1728 -1.1756
H -0.7786 0.9233 -1.9665
O -1.3014 -1.2351 1.2943
C 1.3016 -1.3095 1.2522
H -1.8393 -0.0893 -0.9783
N -0.6551 -2.2260 -1.5049
H 1.5840 1.8003 0.7907
H 2.1638 -0.6769 1.4355
C -0.0430 -1.0301 -1.7038
S -0.1724 -0.3512 1.4525
C 1.1752 1.4200 -0.1450
O 1.0256 -0.9228 -2.2807
H -0.1411 -3.0501 -1.7628
H -0.7841 2.4619 1.4001
C -1.1824 1.9306 0.5399
H 1.0883 2.2540 -0.8415
H -2.1538 1.5154 0.8056
H -1.3181 2.6321 -0.2830
H 1.3433 -1.7580 0.2646
H 1.2262 -2.0781 2.0187
C -0.2155 0.8373 0.0811
H 1.8561 0.6961 -0.5850
H -1.3525 -2.3011 -0.7839
O -0.0248 0.3842 2.6758

Vibrational wavenumbers, cm⁻¹: 62, 100, 116, 154, 191, 226, 233, 241, 278, 282, 306, 319, 349, 380, 424, 455, 468, 486, 514, 554, 612, 620, 732, 782, 868, 896, 936, 970, 972, 980, 1002, 1038, 1104, 1154, 1182, 1193, 1251, 1287, 1323, 1352, 1357, 1404, 1410, 1428, 1459, 1464, 1479, 1494, 1495, 1512, 1519, 1638, 1758, 3044, 3045, 3064, 3068, 3118, 3122, 3126, 3147, 3149, 3171, 3190, 3573, 3707
Zero-point energy: 124.8 kcal/mol
Entropy at 298.15 K (vibrations below 60 cm^-1 counted as 60): 452.3 J/(mol K)
Rotational constants (GHz): 1.382, 0.869, 0.751